Calculated forces (kJ/mol/Å, ±0.9) and positions (Å), a distorted molecule. Atoms in the order of the SMILES, hydrogens last

## CC(=O)[C@H](O)c1cccs1

Energy above the relaxed shape: 284.0 kJ/mol

| atom | Fx (kJ/mol/Å) | Fy (kJ/mol/Å) | Fz (kJ/mol/Å) | x (Å) | y (Å) | z (Å) |
| --- | --- | --- | --- | --- | --- | --- |
| C1 | -143.5 | 558.2 | 307.1 | -1.944 | -0.463 | 1.223 |
| C2 | -243.9 | 274.8 | -127.9 | -1.507 | 0.856 | 0.576 |
| O3 | 98.2 | -262.9 | 112.3 | -2.281 | 1.727 | 0.074 |
| C4 | 310.9 | -282.4 | 253.9 | -0.103 | 1.349 | 0.622 |
| O5 | -329.7 | 141.0 | -82.6 | 0.156 | 2.537 | 0.010 |
| C6 | -192.8 | 115.5 | -26.1 | 0.796 | 0.206 | -0.015 |
| C7 | 427.5 | -541.9 | 101.6 | 0.738 | 0.006 | -1.363 |
| C8 | -314.6 | 422.2 | 1101.2 | 1.645 | -1.348 | -1.682 |
| C9 | -169.4 | 33.7 | -521.0 | 2.178 | -1.819 | -0.394 |
| S10 | -48.3 | 139.4 | 46.7 | 1.570 | -1.039 | 0.934 |
| H11 | 167.8 | -450.4 | -313.2 | -1.678 | -1.264 | 0.756 |
| H12 | -64.3 | -12.7 | -26.2 | -1.383 | -0.470 | 2.182 |
| H13 | 79.8 | 12.7 | 4.6 | -3.044 | -0.456 | 1.369 |
| H14 | -64.1 | 30.6 | -184.1 | 0.208 | 1.338 | 1.774 |
| H15 | 273.3 | -106.1 | 65.3 | -0.823 | 2.892 | -0.224 |
| H16 | -92.0 | 132.6 | -82.2 | 0.432 | 0.526 | -2.204 |
| H17 | 249.5 | -160.5 | -670.1 | 1.968 | -1.451 | -2.558 |
| H18 | 55.6 | -43.8 | 40.9 | 2.731 | -2.723 | -0.352 |